Geometry of COC(=O)[C@@H]1CC[C@@](C=O)(OC(F)(F)F)C[C@@]1(C)S(C)(=O)=O, C12H17F3O6S, computed (isolated molecules, Å, at the energy minimum)

Rotational constants (GHz): 0.481, 0.161, 0.148

39
COC(=O)[C@@H]1CC[C@@](C=O)(OC(F)(F)F)C[C@@]1(C)S(C)(=O)=O C12H17F3O6S
C 3.1498 -2.4269 1.9002
F 2.3970 -3.3543 2.5010
H 0.3867 0.1865 -1.5145
H 0.5846 -1.2998 3.4641
C -1.6102 0.5079 1.3350
C 0.2987 -1.7311 2.4885
H -0.4779 -2.1196 -1.5935
H -1.2572 -1.9108 -0.0424
C 0.9171 2.7684 -1.0877
F 4.2357 -2.2327 2.6263
H 0.9848 0.7966 2.1036
O -0.5933 -2.5283 2.3776
C 0.9096 -1.9811 0.0293
H -3.1868 0.5921 -3.8204
H -2.1973 1.9858 -4.3427
C -2.5863 1.4361 -3.4937
O -1.5792 2.8678 -0.4325
C -0.4740 -0.0889 -0.9015
O -1.4344 0.9773 -2.7712
C 0.9243 0.2951 1.1374
C -1.7243 0.2422 -1.6878
H 0.9203 -3.0516 0.2283
H 0.9635 3.8533 -1.1578
O 0.1238 3.0891 1.3634
H 0.5955 2.3437 -2.0337
H 1.7806 0.6335 0.5508
H -2.4878 0.9569 0.8800
H 1.8789 2.3821 -0.7634
F 3.5302 -2.9393 0.7268
H -1.8218 -0.5442 1.4978
H -1.4269 0.9848 2.2971
S -0.3219 2.4802 0.1424
C -0.4057 -1.5951 -0.6404
H -3.1797 2.0824 -2.8525
H 1.7404 -1.7556 -0.6417
O 2.5210 -1.2465 1.7732
C -0.3824 0.6815 0.4341
C 1.1366 -1.2112 1.3195
O -2.8317 -0.1265 -1.3988